Conformers, calculated (gas phase, atoms numbered as in the SMILES, hydrogens last, machine-learned potential, ±0.1 kcal/mol)

C#CCCCC#CC

| conformer | shape | ΔE (kcal/mol) |
| --- | --- | --- |
| 1 | C2-C3-C4-C5 63°; C3-C4-C5-C6 62° | 0.00 |
| 2 | C2-C3-C4-C5 -63°; C3-C4-C5-C6 -63° | 0.00 |
| 3 | C2-C3-C4-C5 180°; C3-C4-C5-C6 62° | 0.37 |
| 4 | C2-C3-C4-C5 62°; C3-C4-C5-C6 179° | 0.54 |
| 5 | C2-C3-C4-C5 179°; C3-C4-C5-C6 180° | 0.89 |

C#CCCCC(=C)C

| conformer | shape | ΔE (kcal/mol) |
| --- | --- | --- |
| 1 | C2-C3-C4-C5 -64°; C3-C4-C5-C6 -62°; C4-C5-C6-C7 113° | 0.00 |
| 2 | C2-C3-C4-C5 -179°; C3-C4-C5-C6 -60°; C4-C5-C6-C7 119° | 0.28 |
| 3 | C2-C3-C4-C5 63°; C3-C4-C5-C6 180°; C4-C5-C6-C7 2° | 0.45 |
| 4 | C2-C3-C4-C5 -64°; C3-C4-C5-C6 -180°; C4-C5-C6-C7 110° | 0.54 |
| 5 | C2-C3-C4-C5 180°; C3-C4-C5-C6 -180°; C4-C5-C6-C7 0° | 0.65 |

C#CCCCC1CCC1

| conformer | shape | ΔE (kcal/mol) |
| --- | --- | --- |
| 1 | C2-C3-C4-C5 63°; C3-C4-C5-C6 -178°; C4-C5-C6-C7 68° | 0.00 |
| 2 | C2-C3-C4-C5 -64°; C3-C4-C5-C6 -179°; C4-C5-C6-C7 66° | 0.02 |
| 3 | C2-C3-C4-C5 -179°; C3-C4-C5-C6 -179°; C4-C5-C6-C7 68° | 0.11 |
| 4 | C2-C3-C4-C5 -58°; C3-C4-C5-C6 -61°; C4-C5-C6-C7 -168° | 0.18 |
| 5 | C2-C3-C4-C5 177°; C3-C4-C5-C6 65°; C4-C5-C6-C7 169° | 0.57 |

C#CCCCCC#C

| conformer | shape | ΔE (kcal/mol) |
| --- | --- | --- |
| 1 | C2-C3-C4-C5 56°; C3-C4-C5-C6 56°; C4-C5-C6-C7 55° | 0.00 |
| 2 | C2-C3-C4-C5 63°; C3-C4-C5-C6 180°; C4-C5-C6-C7 -63° | 0.20 |
| 3 | C2-C3-C4-C5 63°; C3-C4-C5-C6 -180°; C4-C5-C6-C7 63° | 0.51 |
| 4 | C2-C3-C4-C5 -178°; C3-C4-C5-C6 -179°; C4-C5-C6-C7 64° | 0.62 |
| 5 | C2-C3-C4-C5 -180°; C3-C4-C5-C6 180°; C4-C5-C6-C7 180° | 0.70 |

C#CCCCCC(=O)O

| conformer | shape | ΔE (kcal/mol) |
| --- | --- | --- |
| 1 | C2-C3-C4-C5 -63°; C3-C4-C5-C6 -180°; C4-C5-C6-C7 69°; C5-C6-C7-O8 11°; C6-C7-O9-H19 -178° | 0.00 |
| 2 | C2-C3-C4-C5 56°; C3-C4-C5-C6 58°; C4-C5-C6-C7 65°; C5-C6-C7-O8 15°; C6-C7-O9-H19 -177° | 0.42 |
| 3 | C2-C3-C4-C5 179°; C3-C4-C5-C6 180°; C4-C5-C6-C7 -180°; C5-C6-C7-O8 0°; C6-C7-O9-H19 -180° | 0.60 |
| 4 | C2-C3-C4-C5 63°; C3-C4-C5-C6 178°; C4-C5-C6-C7 70°; C5-C6-C7-O8 15°; C6-C7-O9-H19 -178° | 0.73 |
| 5 | C2-C3-C4-C5 -55°; C3-C4-C5-C6 -60°; C4-C5-C6-C7 -175°; C5-C6-C7-O8 1°; C6-C7-O9-H19 180° | 0.81 |

C#CCCCCCO

| conformer | shape | ΔE (kcal/mol) |
| --- | --- | --- |
| 1 | C2-C3-C4-C5 64°; C3-C4-C5-C6 -180°; C4-C5-C6-C7 -178°; C5-C6-C7-O8 63°; C6-C7-O8-H20 -179° | 0.00 |
| 2 | C2-C3-C4-C5 179°; C3-C4-C5-C6 180°; C4-C5-C6-C7 179°; C5-C6-C7-O8 62°; C6-C7-O8-H20 179° | 0.10 |
| 3 | C2-C3-C4-C5 -64°; C3-C4-C5-C6 -179°; C4-C5-C6-C7 -179°; C5-C6-C7-O8 -64°; C6-C7-O8-H20 69° | 0.18 |
| 4 | C2-C3-C4-C5 57°; C3-C4-C5-C6 60°; C4-C5-C6-C7 175°; C5-C6-C7-O8 -64°; C6-C7-O8-H20 179° | 0.21 |
| 5 | C2-C3-C4-C5 64°; C3-C4-C5-C6 180°; C4-C5-C6-C7 -179°; C5-C6-C7-O8 179°; C6-C7-O8-H20 180° | 0.25 |